Computed reaction energies (isolated molecules, 298.15 K, machine-learned potential, ±0.7 kcal/mol)

{"reaction": "C=CN1CCC(OC(C)=O)CC1 + hydrogen chloride, Cl → CC(=O)OC1CCN(CCCl)CC1", "delta_h_kcal_per_mol": -8.7}
{"reaction": "O=C(NC1CCNCOC1)c1cnccn1 + nitric acid, O[N+](=O)[O-] → O=C(NC1CCNCOC1)c1nccnc1[N+](=O)[O-] + water, O", "delta_h_kcal_per_mol": -19.7}
{"reaction": "c1ccc(OCC2CCNSCC2)cc1 + nitric acid, O[N+](=O)[O-] → O=[N+]([O-])c1ccc(OCC2CCNSCC2)cc1 + water, O", "delta_h_kcal_per_mol": -32.5}
{"reaction": "COCC=[N+](C)[O-] + methane, C → CC=[N+](C)[O-] + dimethyl ether, COC", "delta_h_kcal_per_mol": 3.7}
{"reaction": "Nc1ccc(C2CC2)[nH]1 + chlorine, ClCl → Nc1cc(Cl)c(C2CC2)[nH]1 + hydrogen chloride, Cl", "delta_h_kcal_per_mol": -28.2}
{"reaction": "C#CCS(=O)(=O)NCC=C + chlorine, ClCl → C#CC(Cl)S(=O)(=O)NCC=C + hydrogen chloride, Cl", "delta_h_kcal_per_mol": -21.9}